Calculated heats of reaction (isolated molecules, 298.15 K, from a machine-learned potential, ±0.8 kcal/mol)

| reaction | type | reaction enthalpy (kcal/mol) |
| --- | --- | --- |
| COc1cnccc1O + nitric acid, O[N+](=O)[O-] → COc1cnc([N+](=O)[O-])cc1O + water, O | nitration of the aromatic ring with nitric acid | -29.3 |
| COc1cnccc1O + chlorine, ClCl → COc1c(O)ccnc1Cl + hydrogen chloride, Cl | chlorination of the aromatic ring | -28.4 |
| COc1cnccc1O + chlorine, ClCl → Oc1ccncc1OCCl + hydrogen chloride, Cl | chlorination of a saturated carbon | -29.0 |
| COc1cnccc1O + nitric acid, O[N+](=O)[O-] → COc1c(O)ccnc1[N+](=O)[O-] + water, O | nitration of the aromatic ring with nitric acid | -23.9 |
| COc1cnccc1S(C)(=O)=O + chlorine, ClCl → CS(=O)(=O)c1ccncc1OCCl + hydrogen chloride, Cl | chlorination of a saturated carbon | -29.2 |
| COc1cnccc1S(C)(=O)=O + nitric acid, O[N+](=O)[O-] → COc1c(S(C)(=O)=O)ccnc1[N+](=O)[O-] + water, O | nitration of the aromatic ring with nitric acid | -23.6 |
| COc1cnccc1S(C)(=O)=O + chlorine, ClCl → COc1c(S(C)(=O)=O)ccnc1Cl + hydrogen chloride, Cl | chlorination of the aromatic ring | -29.1 |
| COc1cnccc1S(C)(=O)=O + nitric acid, O[N+](=O)[O-] → COc1cnc([N+](=O)[O-])cc1S(C)(=O)=O + water, O | nitration of the aromatic ring with nitric acid | -27.2 |
| CS(=O)(=O)c1ccncc1-c1ccccc1 + chlorine, ClCl → CS(=O)(=O)c1ccncc1-c1ccccc1Cl + hydrogen chloride, Cl | chlorination of the aromatic ring | -29.1 |
| CS(=O)(=O)c1ccncc1-c1ccccc1 + chlorine, ClCl → O=S(=O)(CCl)c1ccncc1-c1ccccc1 + hydrogen chloride, Cl | chlorination of a saturated carbon | -23.5 |
| CS(=O)(=O)c1ccncc1-c1ccccc1 + chlorine, ClCl → CS(=O)(=O)c1ccncc1-c1ccc(Cl)cc1 + hydrogen chloride, Cl | chlorination of the aromatic ring | -29.0 |
| CS(=O)(=O)c1ccncc1-c1ccccc1 + nitric acid, O[N+](=O)[O-] → CS(=O)(=O)c1ccnc([N+](=O)[O-])c1-c1ccccc1 + water, O | nitration of the aromatic ring with nitric acid | -24.8 |
| CS(=O)(=O)c1ccncc1C#N + chlorine, ClCl → CS(=O)(=O)c1cc(Cl)ncc1C#N + hydrogen chloride, Cl | chlorination of the aromatic ring | -29.2 |
| CS(=O)(=O)c1ccncc1C#N + water, O → CS(=O)(=O)c1ccncc1C(N)=O | addition of water to the C≡N bond | -20.8 |
| CS(=O)(=O)c1ccncc1C#N + methane, C → hydrogen cyanide, C#N + Cc1cnccc1S(C)(=O)=O | exchange of groups with methane | 4.2 |
| CS(=O)(=O)c1ccncc1C#N + chlorine, ClCl → CS(=O)(=O)c1c(Cl)cncc1C#N + hydrogen chloride, Cl | chlorination of the aromatic ring | -20.9 |
| CS(=O)(=O)c1ccncc1C1CC1 + chlorine, ClCl → CS(=O)(=O)c1cc(Cl)ncc1C1CC1 + hydrogen chloride, Cl | chlorination of the aromatic ring | -29.9 |
| CS(=O)(=O)c1ccncc1C1CC1 + chlorine, ClCl → CS(=O)(=O)c1c(Cl)cncc1C1CC1 + hydrogen chloride, Cl | chlorination of the aromatic ring | -21.7 |
| CS(=O)(=O)c1ccncc1C1CC1 + hydrogen, [H][H] → CC(C)c1cnccc1S(C)(=O)=O | opening of the three-membered ring with hydrogen | -36.4 |
| CS(=O)(=O)c1ccncc1C1CC1 + nitric acid, O[N+](=O)[O-] → CS(=O)(=O)c1c(C2CC2)cncc1[N+](=O)[O-] + water, O | nitration of the aromatic ring with nitric acid | -19.7 |
| CS(=O)(=O)c1ccncc1C=O + water, O → CS(=O)(=O)c1ccncc1C(O)O | hydration of the carbonyl group | -10.3 |
| CS(=O)(=O)c1ccncc1C=O + hydrogen, [H][H] → CS(=O)(=O)c1ccncc1CO | hydrogenation of the C=O bond | -20.8 |
| CS(=O)(=O)c1ccncc1C=O + hydrogen peroxide, OO → CS(=O)(=O)c1ccncc1C(=O)O + water, O | oxidation of the C(=O)-H group with hydrogen peroxide | -87.5 |
| CS(=O)(=O)c1ccncc1C=O + hydroxylamine, NO → CS(=O)(=O)c1ccncc1C=NO + water, O | oxime formation | -15.7 |